Reaction energies, computed (gas phase, 298.15 K, ±0.03 eV):

reaction: ΔH (eV) | Gibbs energy of reaction (eV)
- CCC=CC(=O)COC + C#N (hydrogen cyanide) -> CCC=CC(O)(C#N)COC: -0.477 | 0.012
- CCC=CC(=O)CSC + NO (hydroxylamine) -> CCC=CC(CSC)=NO + O (water): -0.479 | -0.392
- CCCC(=O)C=CCN + [H][H] (hydrogen) -> CCCC(=O)CCCN: -1.215 | -0.841